# Computed isomers of C5H7FO2 (gas phase, 298.15 K, machine-learned potential, ±1.5 kJ/mol)

{"isomer": "O=C=C(CF)CCO", "relative_enthalpy_kj_per_mol": 38.2}
{"isomer": "COC(=O)[C@H]1C[C@@H]1F", "relative_enthalpy_kj_per_mol": 2.4}
{"isomer": "O=C[C@H]1C[C@@H](F)CO1", "relative_enthalpy_kj_per_mol": 0.0}